**Computed reaction enthalpies from bond strengths (isolated molecules, 298.15 K, bond dissociation enthalpies in kJ/mol, ±2 kJ/mol)**

CC#CCC(=N)c1ccccc1 + Cl -> CC#CC(Cl)C(=N)c1ccccc1 + [H][H]
Broken: C-H in CC#CCC(=N)c1ccccc1 347, Cl-H in Cl 431
Formed: C-Cl in CC#CC(Cl)C(=N)c1ccccc1 259, H-H in [H][H] 435
ΔH = 778 - 694 = 84 kJ/mol

CC(=O)OCC(=O)CC1CC1 + S -> CC(=O)OCS + O=CCC1CC1
Broken: C-C in CC(=O)OCC(=O)CC1CC1 342, S-H in S 380
Formed: C-S in CC(=O)OCS 312, C-H in O=CCC1CC1 372
ΔH = 722 - 684 = 38 kJ/mol